Electron affinities of radicals (computed, gas phase, 298.15 K, from a machine-learned potential, ±0.6 kcal/mol)

radical	anion	electron affinity (kcal/mol)
[CH2]C(=O)Nc1ccc2nc(O)[nH]c2c1	[CH2-]C(=O)Nc1ccc2nc(O)[nH]c2c1	44.1
NC(=O)CC=N[CH]C(=O)O	NC(=O)CC=N[CH-]C(=O)O	52.5
C#CC(F)(F)C1c2c(cccc2[Si](C)(C)C)[N]C1(S)C=NO	C#CC(F)(F)C1c2c(cccc2[Si](C)(C)C)[N-]C1(S)C=NO	54.0
C#CC(F)(F)C1c2c(cccc2[Si](C)(C)C)NC1(S)C=N[O]	C#CC(F)(F)C1c2c(cccc2[Si](C)(C)C)NC1(S)C=N[O-]	58.6
CC(=O)[N]c1ccc2nc(O)[nH]c2c1	CC(=O)[N-]c1ccc2nc(O)[nH]c2c1	59.3
CC(=O)Nc1ccc2nc([O])[nH]c2c1	CC(=O)Nc1ccc2nc([O-])[nH]c2c1	60.9
[CH2]S(=O)(=O)c1cncc(Br)c1	[CH2-]S(=O)(=O)c1cncc(Br)c1	64.5
C#CC(F)(F)C1c2c(cccc2[Si](C)(C)C)NC1([S])C=NO	C#CC(F)(F)C1c2c(cccc2[Si](C)(C)C)NC1([S-])C=NO	67.5
NC(=O)[CH]C=NCC(=O)O	NC(=O)[CH-]C=NCC(=O)O	68.1
CC(=O)Nc1ccc2c(c1)[N]C(O)=N2	CC(=O)Nc1ccc2nc(O)[n-]c2c1	72.6
[NH]C(=O)CC=NCC(=O)O	[NH-]C(=O)CC=NCC(=O)O	82.4
[C]#CC(F)(F)C1c2c(cccc2[Si](C)(C)C)NC1(S)C=NO	[C-]#CC(F)(F)C1c2c(cccc2[Si](C)(C)C)NC1(S)C=NO	95.5
NC(=O)CC=NCC([O])=O	NC(=O)CC=NCC(=O)[O-]	98.9